Enthalpies of isomers (calculated, isolated molecules, 298.15 K)

**C15H17NO5S2 (±0.3 kcal/mol)**

| isomer | relative enthalpy (kcal/mol) |
| --- | --- |
| CS(=O)(=O)[C@@H]1C[C@H]2CCS[C@@]2(C(=O)c2cccc(C(=O)O)c2)N1 | 0.0 |
| CS(=O)(=O)[C@@H]1C[C@@H]2CCS[C@]2(C(=O)c2cccc(C(=O)O)c2)N1 | 3.1 |
| CS(=O)(=O)[C@@H]1C[C@@H]2CCS[C@@]2(C(=O)c2cccc(C(=O)O)c2)N1 | 13.9 |
| CS(=O)(=O)[C@@H]1C[C@H]2CCS[C@]2(C(=O)c2cccc(C(=O)O)c2)N1 | 14.7 |

**C16H15FO (±0.8 kcal/mol)**

| isomer | relative enthalpy (kcal/mol) |
| --- | --- |
| O=C[C@@H](CCc1ccccc1)c1ccc(F)cc1 | 0.0 |
| O/C(=C\Cc1ccccc1)Cc1ccc(F)cc1 | 5.5 |
| O[C@@H](/C=C/Cc1ccccc1)c1ccc(F)cc1 | 11.0 |

**C16H17N (±0.3 kcal/mol)**

| isomer | relative enthalpy (kcal/mol) |
| --- | --- |
| C(/Cc1ccccc1)=N\CCc1ccccc1 | 0.0 |
| C(/Cc1ccccc1)=N/CCc1ccccc1 | 3.2 |

**C15H30ClN5S (±0.3 kcal/mol)**

| isomer | relative enthalpy (kcal/mol) |
| --- | --- |
| C=C([C@@H]1CC[C@@H](N)N1CCl)N(C)[C@H]1SCC[C@]1(N)[C@@H](C)CN | 0.0 |
| C=C([C@@H]1CC[C@@H](N)N1CCl)N(C)[C@H]1SCC[C@]1(N)[C@H](C)CN | 0.9 |
| C=C([C@@H]1CC[C@H](N)N1CCl)N(C)[C@@H]1SCC[C@@]1(N)[C@H](C)CN | 2.2 |
| C=C([C@@H]1CC[C@@H](N)N1CCl)N(C)[C@@H]1SCC[C@@]1(N)[C@H](C)CN | 4.0 |

**C8H11NO (±0.2 kcal/mol)**

| isomer | relative enthalpy (kcal/mol) |
| --- | --- |
| C#CCCC(=O)/C=C/CN | 0.0 |
| C#CCCC(=O)/C=C\CN | 2.1 |

**C12H18N2O4S2 (±0.3 kcal/mol)**

| isomer | relative enthalpy (kcal/mol) |
| --- | --- |
| C[C@@H]1CC[C@@H](S(=O)(=O)c2cccc(S(N)(=O)=O)c2)NC1 | 0.0 |
| C[C@@H]1CC[C@H](S(=O)(=O)c2cccc(S(N)(=O)=O)c2)NC1 | 0.0 |

**C8H11NO2 (±0.2 kcal/mol)**

| isomer | relative enthalpy (kcal/mol) |
| --- | --- |
| CC(=O)O[C@@H]1CC[C@H]1CC#N | 0.0 |
| CC(=O)O[C@@H]1CC[C@@H]1CC#N | 1.4 |

**C11H11BrN4O4 (±0.9 kcal/mol)**

| isomer | relative enthalpy (kcal/mol) |
| --- | --- |
| O=C(Oc1cc(Br)c(CCO)[nH]1)c1ccnnc1NO | 0.0 |
| C=C(Br)[C@@H]1c2nccc([N+](=O)[O-])c2[C@H](N)O[C@@H]1C(N)=O | 1.0 |